**Isomers, computed (gas phase, 298.15 K, machine-learned potential, ±0.015 eV)**

C4H8BrNO3S:

isomer: enthalpy above the lowest of these (eV)
CS(=O)(=O)CN(C=O)CBr: 0.314
CC(=O)CS(=O)(=O)NCBr: 0.483
CS(=O)(=O)CC(=N)OCBr: 0.752
CC(=O)CNS(=O)(=O)CBr: 0.503
CS(=O)(=O)CNC(=O)CBr: 0.000

C11H19NS:

C1C[C@H]2CC[C@@H]3CCS[C@@]23CCN1: 0.844
C1C[C@H]2CC[C@H]3CCS[C@]23CCN1: 0.511
C1C[C@H]2CC[C@@H]3CCS[C@]23CCN1: 0.061
C1C[C@H]2CC[C@H]3CCS[C@@]23CCN1: 0.000